**Computed conformers (isolated molecules, atoms numbered as in the SMILES, hydrogens last, ±0.4 kJ/mol)**

NC(=O)[C@@H]1CO[C@@H]2C[C@@H]3C[C@H](CNc4ccccc4)C[C@@H]3[C@H]21:

conformer: shape, relative energy (kJ/mol)
1: H23-N1-C2-O3 3°; N1-C2-C4-C5 -131°; C10-C11-C12-N13 59°; C11-C12-N13-C14 61°; C12-N13-C14-C15 27°, 0.00
2: H23-N1-C2-O3 9°; N1-C2-C4-C5 177°; C10-C11-C12-N13 -179°; C11-C12-N13-C14 74°; C12-N13-C14-C15 41°, 0.55
3: H23-N1-C2-O3 -179°; N1-C2-C4-C5 -132°; C10-C11-C12-N13 178°; C11-C12-N13-C14 174°; C12-N13-C14-C15 -165°, 1.08
4: H23-N1-C2-O3 9°; N1-C2-C4-C5 180°; C10-C11-C12-N13 179°; C11-C12-N13-C14 -177°; C12-N13-C14-C15 -19°, 1.86
5: H23-N1-C2-O3 8°; N1-C2-C4-C5 -174°; C10-C11-C12-N13 67°; C11-C12-N13-C14 -174°; C12-N13-C14-C15 -17°, 2.30

NC(=O)[C@@H]1CO[C@@H]2C[C@H]3C[C@H](CNc4ccccc4)C[C@@H]3[C@@H]21:

1: H23-N1-C2-O3 -166°; N1-C2-C4-C5 22°; C10-C11-C12-N13 -62°; C11-C12-N13-C14 109°; C12-N13-C14-C15 -10°; hydrogen bond N1-H···O6 2.09 Å; hydrogen bond N13-H···O3 2.13 Å, 0.00
2: H23-N1-C2-O3 -165°; N1-C2-C4-C5 21°; C10-C11-C12-N13 -62°; C11-C12-N13-C14 100°; C12-N13-C14-C15 178°; hydrogen bond N1-H···O6 2.08 Å; hydrogen bond N13-H···O3 2.15 Å, 0.10
3: H23-N1-C2-O3 -165°; N1-C2-C4-C5 22°; C10-C11-C12-N13 -62°; C11-C12-N13-C14 167°; C12-N13-C14-C15 148°; hydrogen bond N1-H···O6 2.12 Å; hydrogen bond N13-H···O3 2.10 Å, 1.96
4: H23-N1-C2-O3 -167°; N1-C2-C4-C5 21°; C10-C11-C12-N13 -164°; C11-C12-N13-C14 -58°; C12-N13-C14-C15 -27°; hydrogen bond N1-H···O6 2.15 Å; hydrogen bond N13-H···O3 2.25 Å, 8.42
5: H23-N1-C2-O3 -7°; N1-C2-C4-C5 23°; C10-C11-C12-N13 71°; C11-C12-N13-C14 -167°; C12-N13-C14-C15 163°; hydrogen bond N1-H···O6 2.14 Å, 15.62

NC(=O)[C@@H]1CO[C@@H]2SC[C@H]21:

1: H11-N1-C2-O3 5°; N1-C2-C4-C5 -135°, 0.00
2: H11-N1-C2-O3 -174°; N1-C2-C4-C5 58°, 6.24

NC(=O)[C@@H]1CO[C@H]2SC[C@H]21:

1: H11-N1-C2-O3 6°; N1-C2-C4-C5 45°; hydrogen bond N1-H···O6 2.14 Å, 0.00
2: H11-N1-C2-O3 175°; N1-C2-C4-C5 -76°, 8.60
3: H11-N1-C2-O3 -170°; N1-C2-C4-C5 -177°, 13.92
4: H11-N1-C2-O3 -3°; N1-C2-C4-C5 -124°, 17.51

NC(=O)[C@@H]1COC[C@@H]1/N=C/c1cc([N+](=O)[O-])nnn1:

1: H20-N1-C2-O3 -8°; N1-C2-C4-C5 28°; C7-C8-N9-C10 132°; N9-C10-C11-C12 -9°; C12-C13-N14-O15 7°; hydrogen bond N1-H···O6 2.17 Å, 0.00
2: H20-N1-C2-O3 -1°; N1-C2-C4-C5 -22°; C7-C8-N9-C10 130°; N9-C10-C11-C12 -6°; C12-C13-N14-O15 -11°, 5.24
3: H20-N1-C2-O3 8°; N1-C2-C4-C5 -159°; C7-C8-N9-C10 -19°; N9-C10-C11-C12 9°; C12-C13-N14-O15 175°, 11.14

NC(=O)[C@@H]1COC[C@@H]1/N=C\c1cc([N+](=O)[O-])nnn1:

1: H20-N1-C2-O3 -169°; N1-C2-C4-C5 33°; C7-C8-N9-C10 178°; N9-C10-C11-C12 155°; C12-C13-N14-O15 -169°; hydrogen bond N1-H···O6 2.15 Å, 0.00
2: H20-N1-C2-O3 -3°; N1-C2-C4-C5 -13°; C7-C8-N9-C10 125°; N9-C10-C11-C12 49°; C12-C13-N14-O15 156°, 7.30
3: H20-N1-C2-O3 -1°; N1-C2-C4-C5 -24°; C7-C8-N9-C10 139°; N9-C10-C11-C12 126°; C12-C13-N14-O15 -170°, 10.50